Calculated isomers (gas phase, 298.15 K)

**C12H15NO4 (±0.03 eV)**

isomer: enthalpy above the lowest of these (eV)
- C=CC[C@](O)(Cc1ccc([N+](=O)[O-])cc1)OC: 4.619
- C=C(C)C[C@H](O)[C@@H](O)c1ccc([N+](=O)[O-])cc1: 4.413
- CC(C)CC(=O)[C@H](O)c1ccc([N+](=O)[O-])cc1: 3.805
- CC(=O)Oc1cc([N+](=O)[O-])cc(C(C)(C)C)c1: 3.403
- CC(C)C[C@H](C(=O)O)c1ccc([N+](=O)[O-])cc1: 3.092
- COc1ccc(COC(=N)CCC(=O)O)cc1: 1.341
- COC(=O)c1cccc(C(=O)OCN(C)C)c1: 1.065
- CC(=O)OCOC(=O)[C@H](N)Cc1ccccc1: 0.700
- CC(=O)N[C@H](O)C(=O)OCCc1ccccc1: 0.517
- COC(=O)CNC(=O)OCCc1ccccc1: 0.515
- COc1ccc([C@H](CNC(C)=O)C(=O)O)cc1: 0.514
- CC(=O)O[C@H](CC(=O)O)Cc1ccc(N)cc1: 0.000

**C7H13NO2 (±0.02 eV)**

- COC/C=C/N(C)CC=O: 2.876
- COCN(C=O)CC1CC1: 2.203
- C=CC[C@H](O)CNC(C)=O: 1.029
- CC(=O)NC[C@H](C)CC=O: 0.600
- CC(C)C/C(O)=C/C(N)=O: 0.123
- NC(=O)[C@H]1CCCC[C@H]1O: 0.000

**C15H19ClFN3O3S (±0.015 eV)**

- CN(c1nnc(O)cc1Cl)[C@H]1CC[C@](F)(C(=O)O)[C@H]2CSCC[C@@H]12: 0.395
- CN(c1nnc(O)cc1Cl)[C@H]1CC[C@](F)(C(=O)O)[C@@H]2CSCC[C@@H]12: 0.291
- CN(c1nnc(O)cc1Cl)[C@H]1CC[C@@](F)(C(=O)O)[C@H]2CSCC[C@H]12: 0.240
- CN(c1nnc(O)cc1Cl)[C@H]1CC[C@](F)(C(=O)O)[C@H]2CSCC[C@H]12: 0.000

**C9H9BrO (±0.02 eV)**

- Br/C=C\[C@H]1C[C@@H]1c1ccco1: 1.669
- Br[C@H](c1ccccc1)[C@@H]1CO1: 0.823
- O/C(=C\Br)Cc1ccccc1: 0.000

**C15H23N (±0.011 eV)**

- C#C[C@H]1[C@H]2CCCN[C@@]23C[C@@H](CC)CC[C@H]13: 1.862
- C#C[C@H]1[C@H]2CCCN[C@@]23C[C@H](CC)CC[C@H]13: 1.843
- C#C[C@H]1[C@@H]2CCCN[C@]23C[C@H](CC)CC[C@H]13: 0.297
- C#C[C@H]1[C@H]2CCCN[C@]23C[C@@H](CC)CC[C@H]13: 0.000

**C10H21N3O (±0.03 eV)**

- CN(C)[C@H]1[C@H](O)[C@@H]1C[C@H]1CC[C@@H]1NN: 3.083
- NN[C@]12CCCCN[C@H]1C[C@H]2CCO: 1.663
- CN[C@]1(O[C@@H]2CC[C@H]2CN)CCNC1: 1.374
- C1CCN[C@H](OC[C@@H]2CNCN2)CC1: 0.873
- CC(=O)NN1CCN(C(C)(C)C)CC1: 0.581
- NC[C@]1(O[C@H]2CCCNC2)CCCN1: 0.375
- C[C@H]1CC[C@H]2[C@H](CCN2CN)O[C@@H]1N: 0.200
- CC(C)NN[C@H]1C[C@@H](C)[C@@H](C(N)=O)C1: 0.000

**C7H15NS (±0.008 eV)**

- C/N=C(/S)CC(C)(C)C: 0.127
- C/N=C(\S)CC(C)(C)C: 0.000

**C9H18S2 (±0.02 eV)**

- CC(C)(C)CSSCC1CC1: 0.504
- CC(C)CSSCC1CCC1: 0.451
- CC(C)(C)[C@H]1CCSCSC1: 0.000